Reaction thermochemistry (computed, isolated molecules, 298.15 K, from a machine-learned potential, ±0.8 kcal/mol)

| reaction | ΔH (kcal/mol) | ΔG (kcal/mol) |
| --- | --- | --- |
| CC(C)C1CC(S(C)(=O)=O)CCC1=O + C → CC1CC(S(C)(=O)=O)CCC1=O + CCC | 3.0 | 0.9 |
| CC(C)C1CC(S(C)(=O)=O)CCC1=O + [H][H] → CC(C)C1CC(S(C)(=O)=O)CCC1O | -15.8 | -6.8 |
| CC(C)C1CC(S(C)(=O)=O)CCC1=O + CN → CN=C1CCC(S(C)(=O)=O)CC1C(C)C + O | -0.3 | 0.9 |
| CC(C)C1CC(S(C)(=O)=O)CCC1=O + O → CC(C)C1CC(S(C)(=O)=O)CCC1(O)O | -6.2 | 5.9 |
| CC(C)C1CC(S(C)(=O)=O)CCC1=O + ClCl → CC(C)C1CC(S(C)(=O)=O)C(Cl)CC1=O + Cl | -28.2 | -27.3 |
| CC(C)C1CC(S(C)(=O)=O)CCC1=O + CO → COC1(O)CCC(S(C)(=O)=O)CC1C(C)C | -8.6 | 4.9 |
| CC(C)C1CC(S(C)(=O)=O)CCC1=O + ClCl → CC(C)C1CC(S(=O)(=O)CCl)CCC1=O + Cl | -23.4 | -22.5 |
| CC(C)C1CC(S(C)(=O)=O)CCC1=O + NO → CC(C)C1CC(S(C)(=O)=O)CCC1=NO + O | -11.5 | -9.7 |
| CC(C)C1CCC(=O)C(C#N)C1 + O → CC(C)C1CCC(=O)C(C(N)=O)C1 | -20.4 | -8.7 |
| CC(C)C1CCC(=O)C(C#N)C1 + C#N → CC(C)C1CCC(O)(C#N)C(C#N)C1 | -13.4 | -1.7 |
| CC(C)C1CCC(=O)C(C#N)C1 + ClCl → CC(C)C1CC(Cl)C(=O)C(C#N)C1 + Cl | -26.9 | -26.2 |
| CC(C)C1CCC(=O)C(C#N)C1 + CN → CN=C1CCC(C(C)C)CC1C#N + O | -1.0 | 0.4 |
| CC(C)C1CCC(=O)C(C#N)C1 + ClCl → CC(C)C1(Cl)CCC(=O)C(C#N)C1 + Cl | -32.1 | -31.1 |
| CC(C)C1CCC(=O)C(C#N)C1 + C → CC1CCC(=O)C(C#N)C1 + CCC | 2.5 | 0.7 |
| CC(C)C1CCC(=O)C(C#N)C1 + NO → CC(C)C1CCC(=NO)C(C#N)C1 + O | -12.0 | -10.2 |
| CC(C)C1CCC(=O)C(C#N)C1 + [H][H] → CC(C)C1CCC(O)C(C#N)C1 | -18.3 | -9.0 |